Conformers, calculated (gas phase, atoms numbered as in the SMILES, hydrogens last, ±0.4 kJ/mol):

COC(=O)[C@@]1(C(C)(C)CCc2occc2C)C[C@H](SC)S1:

| conformer | shape | relative energy (kJ/mol) |
| --- | --- | --- |
| 1 | C1-O2-C3-O4 0°; O2-C3-C5-C6 82°; C3-C5-C6-C7 65°; C5-C6-C9-C10 -60°; C6-C9-C10-C11 -69° | 0.00 |
| 2 | C1-O2-C3-O4 -1°; O2-C3-C5-C6 56°; C3-C5-C6-C7 169°; C5-C6-C9-C10 173°; C6-C9-C10-C11 176° | 1.69 |
| 3 | C1-O2-C3-O4 -3°; O2-C3-C5-C6 64°; C3-C5-C6-C7 173°; C5-C6-C9-C10 -170°; C6-C9-C10-C11 -63° | 6.66 |
| 4 | C1-O2-C3-O4 4°; O2-C3-C5-C6 -151°; C3-C5-C6-C7 -66°; C5-C6-C9-C10 161°; C6-C9-C10-C11 64° | 9.24 |
| 5 | C1-O2-C3-O4 -1°; O2-C3-C5-C6 -102°; C3-C5-C6-C7 69°; C5-C6-C9-C10 -59°; C6-C9-C10-C11 -177° | 9.96 |

COC(=O)[C@@]1(C(C)=O)[C@@H](Cl)[C@@]1(C)O:

| conformer | shape | relative energy (kJ/mol) |
| --- | --- | --- |
| 1 | C1-O2-C3-O4 -1°; O2-C3-C5-C6 -24°; C3-C5-C6-C7 -43°; C9-C11-O13-H24 51°; hydrogen bond O13-H···O4 1.82 Å | 0.00 |
| 2 | C1-O2-C3-O4 -4°; O2-C3-C5-C6 159°; C3-C5-C6-C7 -44°; C9-C11-O13-H24 47° | 9.32 |
| 3 | C1-O2-C3-O4 -2°; O2-C3-C5-C6 -17°; C3-C5-C6-C7 94°; C9-C11-O13-H24 52°; hydrogen bond O13-H···O4 1.84 Å | 12.22 |

COC(=O)[C@@]1(C(C)=O)[C@H](Cl)[C@@]1(C)O:

| conformer | shape | relative energy (kJ/mol) |
| --- | --- | --- |
| 1 | C1-O2-C3-O4 -1°; O2-C3-C5-C6 6°; C3-C5-C6-C7 74°; C9-C11-O13-H24 41°; hydrogen bond O13-H···O4 1.92 Å | 0.00 |
| 2 | C1-O2-C3-O4 0°; O2-C3-C5-C6 -1°; C3-C5-C6-C7 -78°; C9-C11-O13-H24 41°; hydrogen bond O13-H···O4 1.92 Å | 5.17 |
| 3 | C1-O2-C3-O4 1°; O2-C3-C5-C6 -172°; C3-C5-C6-C7 68°; C9-C11-O13-H24 41° | 11.20 |
| 4 | C1-O2-C3-O4 -1°; O2-C3-C5-C6 -177°; C3-C5-C6-C7 -71°; C9-C11-O13-H24 38° | 16.43 |

COC(=O)[C@@]1(C(C)=O)CC[C@@H](NC[C@H]2OCC[C@H]2O)C1:

| conformer | shape | relative energy (kJ/mol) |
| --- | --- | --- |
| 1 | C1-O2-C3-O4 1°; O2-C3-C5-C6 -44°; C3-C5-C6-C7 -51°; C10-C11-N12-C13 -56°; C11-N12-C13-C14 175°; hydrogen bond O19-H···N12 1.97 Å | 0.00 |
| 2 | C1-O2-C3-O4 -2°; O2-C3-C5-C6 152°; C3-C5-C6-C7 -49°; C10-C11-N12-C13 -170°; C11-N12-C13-C14 180°; hydrogen bond O19-H···N12 1.85 Å | 6.82 |
| 3 | C1-O2-C3-O4 0°; O2-C3-C5-C6 -51°; C3-C5-C6-C7 -48°; C10-C11-N12-C13 69°; C11-N12-C13-C14 -178°; hydrogen bond O19-H···N12 1.85 Å | 8.19 |
| 4 | C1-O2-C3-O4 -1°; O2-C3-C5-C6 55°; C3-C5-C6-C7 46°; C10-C11-N12-C13 177°; C11-N12-C13-C14 81°; hydrogen bond O19-H···O8 1.94 Å | 11.06 |
| 5 | C1-O2-C3-O4 2°; O2-C3-C5-C6 -163°; C3-C5-C6-C7 49°; C10-C11-N12-C13 -56°; C11-N12-C13-C14 -64°; hydrogen bond O19-H···N12 2.03 Å | 13.17 |

COC(=O)[C@@]1(C(C)=O)CC[C@H](NC[C@@H]2OCC[C@H]2O)C1:

| conformer | shape | relative energy (kJ/mol) |
| --- | --- | --- |
| 1 | C1-O2-C3-O4 2°; O2-C3-C5-C6 108°; C3-C5-C6-C7 105°; C10-C11-N12-C13 164°; C11-N12-C13-C14 110°; hydrogen bond O19-H···O8 1.92 Å | 0.00 |
| 2 | C1-O2-C3-O4 -1°; O2-C3-C5-C6 51°; C3-C5-C6-C7 45°; C10-C11-N12-C13 71°; C11-N12-C13-C14 171° | 8.43 |
| 3 | C1-O2-C3-O4 5°; O2-C3-C5-C6 72°; C3-C5-C6-C7 -167°; C10-C11-N12-C13 173°; C11-N12-C13-C14 98°; hydrogen bond O19-H···N12 2.15 Å | 9.31 |
| 4 | C1-O2-C3-O4 -1°; O2-C3-C5-C6 157°; C3-C5-C6-C7 -55°; C10-C11-N12-C13 179°; C11-N12-C13-C14 -56° | 11.19 |
| 5 | C1-O2-C3-O4 -1°; O2-C3-C5-C6 52°; C3-C5-C6-C7 45°; C10-C11-N12-C13 -175°; C11-N12-C13-C14 -82° | 12.55 |

COC(=O)[C@@]1(C(C)=O)CCC[C@@H](CO)C1:

| conformer | shape | relative energy (kJ/mol) |
| --- | --- | --- |
| 1 | C1-O2-C3-O4 -1°; O2-C3-C5-C6 46°; C3-C5-C6-C7 63°; C11-C12-C13-O14 -178°; C12-C13-O14-H31 56°; C3 on C5 equatorial; C6 on C5 axial; C13 on C12 equatorial | 0.00 |
| 2 | C1-O2-C3-O4 -1°; O2-C3-C5-C6 43°; C3-C5-C6-C7 64°; C11-C12-C13-O14 62°; C12-C13-O14-H31 179°; C3 on C5 equatorial; C6 on C5 axial; C13 on C12 equatorial | 0.96 |
| 3 | C1-O2-C3-O4 -1°; O2-C3-C5-C6 51°; C3-C5-C6-C7 65°; C11-C12-C13-O14 -60°; C12-C13-O14-H31 -176°; C3 on C5 equatorial; C6 on C5 axial; C13 on C12 equatorial | 2.00 |
| 4 | C1-O2-C3-O4 0°; O2-C3-C5-C6 180°; C3-C5-C6-C7 75°; C11-C12-C13-O14 -60°; C12-C13-O14-H31 -176°; C3 on C5 equatorial; C6 on C5 axial; C13 on C12 equatorial | 5.25 |
| 5 | C1-O2-C3-O4 -1°; O2-C3-C5-C6 -37°; C3-C5-C6-C7 89°; C11-C12-C13-O14 -60°; C12-C13-O14-H31 -177°; C3 on C5 equatorial; C6 on C5 axial; C13 on C12 equatorial | 6.39 |